## Bond strengths of O=C(C[N+](=O)[O-])OCS (computed, gas phase, 298.15 K, ±0.5 kcal/mol)

bond: radicals formed | bond dissociation enthalpy (kcal/mol)
- C-C: O=[C]OCS + [CH2][N+](=O)[O-] | 88.5
- C-O: O=[C]C[N+](=O)[O-] + [O]CS | 99.3
- C-O: [O]C(=O)C[N+](=O)[O-] + [CH2]S | 86.4
- C-S: [CH2]OC(=O)C[N+](=O)[O-] + [SH] | 75.1
- C-H: O=C([CH][N+](=O)[O-])OCS + [H] | 99.4
- C-H: O=C(C[N+](=O)[O-])O[CH]S + [H] | 97.6
- S-H: O=C(C[N+](=O)[O-])OC[S] + [H] | 88.1
- C-N: [CH2]C(=O)OCS + O=[N+][O-] | 51.3